## Calculated bond lengths and angles (isolated molecules, atoms numbered as in the SMILES, hydrogens last)

### C=Cc1ccc(S)cn1

| bond | length (Å) |
| --- | --- |
| C1=C2 | 1.335 |
| C2-C3 | 1.468 |
| C3:C4 | 1.395 |
| C4:C5 | 1.386 |
| C5:C6 | 1.391 |
| C6-S7 | 1.759 |
| C6:C8 | 1.398 |
| C8:N9 | 1.325 |
| N9:C3 | 1.342 |
| C1-H10 | 1.080 |
| C1-H11 | 1.080 |
| C2-H12 | 1.083 |
| C4-H13 | 1.081 |
| C5-H14 | 1.082 |
| S7-H15 | 1.337 |
| C8-H16 | 1.084 |

| angle | value (degrees) |
| --- | --- |
| C1-C2-C3 | 124.2 |
| C2-C3-C4 | 120.2 |
| C2-C3-N9 | 118.3 |
| C4-C3-N9 | 121.5 |
| C3-C4-C5 | 119.8 |
| C4-C5-C6 | 118.7 |
| C5-C6-S7 | 119.5 |
| C5-C6-C8 | 117.7 |
| S7-C6-C8 | 122.8 |
| C6-C8-N9 | 123.9 |
| C8-N9-C3 | 118.5 |

### C=Cc1ccc(OCN2CC[C@H]3CN[C@H]32)c(C)n1

| bond | length (Å) |
| --- | --- |
| C1=C2 | 1.336 |
| C2-C3 | 1.469 |
| C3:C4 | 1.390 |
| C4:C5 | 1.390 |
| C5:C6 | 1.388 |
| C6-O7 | 1.358 |
| O7-C8 | 1.447 |
| C8-N9 | 1.407 |
| N9-C10 | 1.459 |
| C10-C11 | 1.526 |
| C11-C12 | 1.526 |
| C12-C13 | 1.543 |
| C13-N14 | 1.480 |
| N14-C15 | 1.483 |
| C6:C16 | 1.406 |
| C16-C17 | 1.498 |
| C16:N18 | 1.327 |
| N18:C3 | 1.347 |
| C15-N9 | 1.449 |
| C15-C12 | 1.550 |
| C1-H19 | 1.081 |
| C1-H20 | 1.079 |
| C2-H21 | 1.082 |
| C4-H22 | 1.080 |
| C5-H23 | 1.079 |
| C8-H24 | 1.092 |
| C8-H25 | 1.092 |
| C10-H26 | 1.096 |
| C10-H27 | 1.090 |
| C11-H28 | 1.089 |
| C11-H29 | 1.089 |
| C12-H30 | 1.086 |
| C13-H31 | 1.089 |
| C13-H32 | 1.093 |
| N14-H33 | 1.011 |
| C15-H34 | 1.089 |
| C17-H35 | 1.090 |
| C17-H36 | 1.085 |
| C17-H37 | 1.091 |

| angle | value (degrees) |
| --- | --- |
| C1-C2-C3 | 126.4 |
| C2-C3-C4 | 123.6 |
| C2-C3-N18 | 115.0 |
| C4-C3-N18 | 121.4 |
| C3-C4-C5 | 119.6 |
| C4-C5-C6 | 118.4 |
| C5-C6-O7 | 125.1 |
| C5-C6-C16 | 118.9 |
| O7-C6-C16 | 115.9 |
| C6-O7-C8 | 117.3 |
| O7-C8-N9 | 110.7 |
| C8-N9-C10 | 118.1 |
| C8-N9-C15 | 118.2 |
| C10-N9-C15 | 108.5 |

### FC(F)(F)O[C@]12CCOC[C@]1(COc1ncc(Br)[nH]1)CC[C@@H](Br)C2

| bond | length (Å) |
| --- | --- |
| F1-C2 | 1.326 |
| C2-F3 | 1.339 |
| C2-F4 | 1.340 |
| C2-O5 | 1.334 |
| O5-C6 | 1.472 |
| C6-C7 | 1.523 |
| C7-C8 | 1.525 |
| C8-O9 | 1.417 |
| O9-C10 | 1.416 |
| C10-C11 | 1.533 |
| C11-C12 | 1.532 |
| C12-O13 | 1.436 |
| O13-C14 | 1.335 |
| C14:N15 | 1.302 |
| N15:C16 | 1.390 |
| C16:C17 | 1.357 |
| C17-Br18 | 1.856 |
| C17:N19 | 1.384 |
| C11-C20 | 1.532 |
| C20-C21 | 1.531 |
| C21-C22 | 1.519 |
| C22-Br23 | 1.954 |
| C22-C24 | 1.521 |
| C11-C6 | 1.552 |
| N19:C14 | 1.356 |
| C24-C6 | 1.527 |
| C7-H25 | 1.090 |
| C7-H26 | 1.089 |
| C8-H27 | 1.093 |
| C8-H28 | 1.087 |
| C10-H29 | 1.088 |
| C10-H30 | 1.094 |
| C12-H31 | 1.087 |
| C12-H32 | 1.087 |
| C16-H33 | 1.074 |
| N19-H34 | 1.003 |
| C20-H35 | 1.090 |
| C20-H36 | 1.089 |
| C21-H37 | 1.089 |
| C21-H38 | 1.091 |
| C22-H39 | 1.086 |
| C24-H40 | 1.090 |
| C24-H41 | 1.087 |

| angle | value (degrees) |
| --- | --- |
| F1-C2-F3 | 107.6 |
| F1-C2-F4 | 107.4 |
| F1-C2-O5 | 107.3 |
| F3-C2-F4 | 106.2 |
| F3-C2-O5 | 114.0 |
| F4-C2-O5 | 113.9 |
| C2-O5-C6 | 124.1 |
| O5-C6-C7 | 110.2 |
| O5-C6-C11 | 101.8 |
| O5-C6-C24 | 109.7 |
| C7-C6-C11 | 109.8 |
| C7-C6-C24 | 113.8 |
| C11-C6-C24 | 111.0 |
| C6-C7-C8 | 110.8 |